# Bonds broken and formed (computed, isolated molecules, 298.15 K, bond dissociation enthalpies in kJ/mol, from a machine-learned potential, ±2 kJ/mol)

BrN1CCN(Br)CC1 + hydrogen chloride (Cl) → ClN1CCN(Br)CC1 + hydrogen bromide (Br): ΔH 27 kJ/mol
  broken: N-Br in BrN1CCN(Br)CC1 203, Cl-H in hydrogen chloride (Cl) 431
  formed: N-Cl in ClN1CCN(Br)CC1 242, Br-H in hydrogen bromide (Br) 365

BrN1CCN(C2CC2)CC1 + hydrogen peroxide (OO) → hydroxycyclopropane (OC1CC1) + ON1CCN(Br)CC1: ΔH -95 kJ/mol
  broken: C-N in BrN1CCN(C2CC2)CC1 387, O-O in hydrogen peroxide (OO) 210
  formed: C-O in hydroxycyclopropane (OC1CC1) 430, N-O in ON1CCN(Br)CC1 262

C#CN1CCN(C#C)CC1 + methane (C) → C#CN1CCN(C)CC1 + acetylene (C#C): ΔH 22 kJ/mol
  broken: N-C in C#CN1CCN(C#C)CC1 478, C-H in methane (C) 438
  formed: N-C in C#CN1CCN(C)CC1 337, C-H in acetylene (C#C) 557

C#CN1CCN(C#N)CC1 + hydrogen peroxide (OO) → N#CN1CCN(O)CC1 + hydroxyacetylene (C#CO): ΔH -88 kJ/mol
  broken: N-C in C#CN1CCN(C#N)CC1 478, O-O in hydrogen peroxide (OO) 210
  formed: N-O in N#CN1CCN(O)CC1 264, C-O in hydroxyacetylene (C#CO) 512